**Computed enthalpies of homolysis (isolated molecules, 298.15 K, machine-learned potential, ±2 kJ/mol)**

**CN(C)C(C#N)C[SiH3]**

{"bond": "C-C", "radicals_formed": "CN(C)[CH]C#N + [CH2][SiH3]", "enthalpy_of_homolysis_kj_per_mol": 296}
{"bond": "C-N", "radicals_formed": "C[N]C + N#C[CH]C[SiH3]", "enthalpy_of_homolysis_kj_per_mol": 296}
{"bond": "C-N", "radicals_formed": "methyl radical, [CH3] + C[N]C(C#N)C[SiH3]", "enthalpy_of_homolysis_kj_per_mol": 342}
{"bond": "C-H", "radicals_formed": "CN(C)[C](C#N)C[SiH3] + hydrogen atom, [H]", "enthalpy_of_homolysis_kj_per_mol": 349}
{"bond": "C-Si", "radicals_formed": "[CH2]C(C#N)N(C)C + [SiH3]", "enthalpy_of_homolysis_kj_per_mol": 368}
{"bond": "Si-H", "radicals_formed": "CN(C)C(C#N)C[SiH2] + hydrogen atom, [H]", "enthalpy_of_homolysis_kj_per_mol": 389}
{"bond": "C-H", "radicals_formed": "[CH2]N(C)C(C#N)C[SiH3] + hydrogen atom, [H]", "enthalpy_of_homolysis_kj_per_mol": 396}
{"bond": "C-H", "radicals_formed": "CN(C)C(C#N)[CH][SiH3] + hydrogen atom, [H]", "enthalpy_of_homolysis_kj_per_mol": 413}
{"bond": "C-C", "radicals_formed": "CN(C)[CH]C[SiH3] + [C]#N", "enthalpy_of_homolysis_kj_per_mol": 469}

**COC(=O)C(C#N)CNC(C)=O**

{"bond": "C-C", "radicals_formed": "COC(=O)[CH]C#N + [CH2]NC(C)=O", "enthalpy_of_homolysis_kj_per_mol": 317}
{"bond": "C-C", "radicals_formed": "CO[C]=O + CC(=O)NC[CH]C#N", "enthalpy_of_homolysis_kj_per_mol": 356}
{"bond": "C-C", "radicals_formed": "COC(=O)C(C#N)CN[C]=O + methyl radical, [CH3]", "enthalpy_of_homolysis_kj_per_mol": 377}
{"bond": "C-H", "radicals_formed": "COC(=O)[C](C#N)CNC(C)=O + hydrogen atom, [H]", "enthalpy_of_homolysis_kj_per_mol": 378}
{"bond": "C-O", "radicals_formed": "methyl radical, [CH3] + CC(=O)NCC(C#N)C([O])=O", "enthalpy_of_homolysis_kj_per_mol": 383}
{"bond": "C-H", "radicals_formed": "COC(=O)C(C#N)[CH]NC(C)=O + hydrogen atom, [H]", "enthalpy_of_homolysis_kj_per_mol": 402}
{"bond": "C-N", "radicals_formed": "COC(=O)C(C#N)C[NH] + acetyl radical, C[C]=O", "enthalpy_of_homolysis_kj_per_mol": 412}
{"bond": "C-H", "radicals_formed": "[CH2]C(=O)NCC(C#N)C(=O)OC + hydrogen atom, [H]", "enthalpy_of_homolysis_kj_per_mol": 413}
{"bond": "C-N", "radicals_formed": "[CH2]C(C#N)C(=O)OC + CC([NH])=O", "enthalpy_of_homolysis_kj_per_mol": 417}
{"bond": "C-H", "radicals_formed": "[CH2]OC(=O)C(C#N)CNC(C)=O + hydrogen atom, [H]", "enthalpy_of_homolysis_kj_per_mol": 423}
{"bond": "C-O", "radicals_formed": "methoxy radical, C[O] + CC(=O)NCC([C]=O)C#N", "enthalpy_of_homolysis_kj_per_mol": 429}
{"bond": "N-H", "radicals_formed": "COC(=O)C(C#N)C[N]C(C)=O + hydrogen atom, [H]", "enthalpy_of_homolysis_kj_per_mol": 465}
{"bond": "C-C", "radicals_formed": "COC(=O)[CH]CNC(C)=O + [C]#N", "enthalpy_of_homolysis_kj_per_mol": 470}

**COC(=O)CC(C#N)CCO**

{"bond": "C-C", "radicals_formed": "[CH2]C(=O)OC + N#C[CH]CCO", "enthalpy_of_homolysis_kj_per_mol": 331}
{"bond": "C-C", "radicals_formed": "COC(=O)C[CH]C#N + [CH2]CO", "enthalpy_of_homolysis_kj_per_mol": 352}
{"bond": "C-C", "radicals_formed": "[CH2]C(C#N)CC(=O)OC + [CH2]O", "enthalpy_of_homolysis_kj_per_mol": 375}
{"bond": "C-O", "radicals_formed": "methyl radical, [CH3] + N#CC(CCO)CC([O])=O", "enthalpy_of_homolysis_kj_per_mol": 377}
{"bond": "C-H", "radicals_formed": "COC(=O)C[C](C#N)CCO + hydrogen atom, [H]", "enthalpy_of_homolysis_kj_per_mol": 382}
{"bond": "C-C", "radicals_formed": "CO[C]=O + [CH2]C(C#N)CCO", "enthalpy_of_homolysis_kj_per_mol": 398}
{"bond": "C-O", "radicals_formed": "[CH2]CC(C#N)CC(=O)OC + hydroxyl radical, [OH]", "enthalpy_of_homolysis_kj_per_mol": 401}
{"bond": "C-H", "radicals_formed": "COC(=O)CC(C#N)C[CH]O + hydrogen atom, [H]", "enthalpy_of_homolysis_kj_per_mol": 403}
{"bond": "C-H", "radicals_formed": "COC(=O)[CH]C(C#N)CCO + hydrogen atom, [H]", "enthalpy_of_homolysis_kj_per_mol": 405}
{"bond": "C-H", "radicals_formed": "COC(=O)CC(C#N)[CH]CO + hydrogen atom, [H]", "enthalpy_of_homolysis_kj_per_mol": 418}
{"bond": "C-H", "radicals_formed": "[CH2]OC(=O)CC(C#N)CCO + hydrogen atom, [H]", "enthalpy_of_homolysis_kj_per_mol": 423}
{"bond": "C-O", "radicals_formed": "methoxy radical, C[O] + N#CC(C[C]=O)CCO", "enthalpy_of_homolysis_kj_per_mol": 427}
{"bond": "O-H", "radicals_formed": "COC(=O)CC(C#N)CC[O] + hydrogen atom, [H]", "enthalpy_of_homolysis_kj_per_mol": 447}
{"bond": "C-C", "radicals_formed": "COC(=O)C[CH]CCO + [C]#N", "enthalpy_of_homolysis_kj_per_mol": 495}

**COC(=O)CC(C)C#N**

{"bond": "C-C", "radicals_formed": "[CH2]C(=O)OC + C[CH]C#N", "enthalpy_of_homolysis_kj_per_mol": 324}
{"bond": "C-C", "radicals_formed": "COC(=O)C[CH]C#N + methyl radical, [CH3]", "enthalpy_of_homolysis_kj_per_mol": 346}
{"bond": "C-O", "radicals_formed": "methyl radical, [CH3] + CC(C#N)CC([O])=O", "enthalpy_of_homolysis_kj_per_mol": 375}
{"bond": "C-H", "radicals_formed": "COC(=O)C[C](C)C#N + hydrogen atom, [H]", "enthalpy_of_homolysis_kj_per_mol": 383}
{"bond": "C-C", "radicals_formed": "CO[C]=O + [CH2]C(C)C#N", "enthalpy_of_homolysis_kj_per_mol": 397}
{"bond": "C-H", "radicals_formed": "COC(=O)[CH]C(C)C#N + hydrogen atom, [H]", "enthalpy_of_homolysis_kj_per_mol": 402}
{"bond": "C-H", "radicals_formed": "[CH2]OC(=O)CC(C)C#N + hydrogen atom, [H]", "enthalpy_of_homolysis_kj_per_mol": 418}
{"bond": "C-O", "radicals_formed": "methoxy radical, C[O] + CC(C#N)C[C]=O", "enthalpy_of_homolysis_kj_per_mol": 424}
{"bond": "C-H", "radicals_formed": "[CH2]C(C#N)CC(=O)OC + hydrogen atom, [H]", "enthalpy_of_homolysis_kj_per_mol": 432}
{"bond": "C-C", "radicals_formed": "C[CH]CC(=O)OC + [C]#N", "enthalpy_of_homolysis_kj_per_mol": 499}